**Vibrations of C=CC[SiH2]CN(C)C, C6H15NSi (computed, isolated molecules, harmonic)**

Vibrational wavenumbers, cm⁻¹: 45, 49, 78, 98, 161, 218, 268, 271, 304, 372, 382, 403, 436, 518, 598, 628, 683, 736, 817, 854, 870, 904, 918, 947, 975, 1032, 1060, 1064, 1071, 1120, 1160, 1189, 1192, 1223, 1274, 1300, 1318, 1332, 1435, 1444, 1457, 1464, 1479, 1490, 1502, 1506, 1516, 1683, 2224, 2236, 2909, 2935, 2942, 3034, 3048, 3073, 3075, 3089, 3119, 3122, 3141, 3154, 3236
Zero-point energy: 124.6 kcal/mol
Entropy at 298.15 K (vibrations below 60 cm^-1 counted as 60): 431.6 J/(mol K)
Rotational constants (GHz): 2.426, 0.976, 0.831